# Isomers of C10H17NO3 (calculated, gas phase, 298.15 K, ±0.2 kcal/mol)

| isomer | relative enthalpy (kcal/mol) |
| --- | --- |
| C1CC[C@H]2[C@H]3OCOC[C@@H]3N[C@H]2OC1 | 6.4 |
| C1CC[C@H]2[C@@H]3OCOC[C@H]3N[C@H]2OC1 | 5.7 |
| C1CC[C@H]2[C@H]3OCOC[C@H]3N[C@@H]2OC1 | 4.8 |
| C1CC[C@H]2[C@H]3OCOC[C@H]3N[C@H]2OC1 | 0.0 |